Computed bond dissociation enthalpies (isolated molecules, 298.15 K, ±0.5 kcal/mol)

**C#CCC=CC=CC=O**

bond,radicals formed,bond dissociation enthalpy (kcal/mol)
C-C,[C]#C + [CH2]C=CC=CC=O,103.4
C-C,C#C[CH2] + [CH]=CC=CC=O,91.1
C-C,[CH]=CCC#C + [CH]=CC=O,119.8
C-C,[CH]=CC=CCC#C + formyl radical ([CH]=O),99.3
C-H,[C]#CCC=CC=CC=O + hydrogen atom ([H]),133.6
C-H,C#C[CH]C=CC=CC=O + hydrogen atom ([H]),74.0
C-H,C#CC[C]=CC=CC=O + hydrogen atom ([H]),110.4
C-H,C#CCC=[C]C=CC=O + hydrogen atom ([H]),100.6
C-H,C#CCC=C[C]=CC=O + hydrogen atom ([H]),103.4
C-H,C#CCC=CC=[C]C=O + hydrogen atom ([H]),113.5
C-H,C#CCC=CC=C[C]=O + hydrogen atom ([H]),90.3

**CC(=O)NC=CC=CC=O**

bond,radicals formed,bond dissociation enthalpy (kcal/mol)
C-C,methyl radical ([CH3]) + O=[C]NC=CC=CC=O,89.7
C-N,acetyl radical (C[C]=O) + [NH]C=CC=CC=O,75.7
C-N,CC([NH])=O + [CH]=CC=CC=O,112.1
C-C,[CH]=CNC(C)=O + [CH]=CC=O,120.5
C-C,[CH]=CC=CNC(C)=O + formyl radical ([CH]=O),99.4
C-H,[CH2]C(=O)NC=CC=CC=O + hydrogen atom ([H]),99.2
N-H,CC(=O)[N]C=CC=CC=O + hydrogen atom ([H]),88.9
C-H,CC(=O)N[C]=CC=CC=O + hydrogen atom ([H]),110.1
C-H,CC(=O)NC=[C]C=CC=O + hydrogen atom ([H]),103.2
C-H,CC(=O)NC=C[C]=CC=O + hydrogen atom ([H]),102.7
C-H,CC(=O)NC=CC=[C]C=O + hydrogen atom ([H]),112.9
C-H,CC(=O)NC=CC=C[C]=O + hydrogen atom ([H]),89.8